## Calculated reaction thermochemistry (isolated molecules, 298.15 K, ±0.6 kcal/mol)

reaction	type	ΔH (kcal/mol)
SC1CCCCC1Cl + O ⇌ OC1CCCCC1S + Cl	exchange of chlorine for hydroxyl	3.2
SC1CCCCC1Cl + ClCl ⇌ SC1C(Cl)CCCC1Cl + Cl	chlorination of a saturated carbon	-29.2
SC1CCCCC1S + ClCl ⇌ SC1CCC(Cl)CC1S + Cl	chlorination of a saturated carbon	-31.1
SC1CCCCC1S + ClCl ⇌ SC1CCCC(Cl)C1S + Cl	chlorination of a saturated carbon	-30.0